# Bond strengths, calculated (isolated molecules, 298.15 K, some bonds left out, machine-learned potential, ±0.5 kcal/mol)

## NC(C(=O)OCS)C1CC1

{"bond": "C-H", "radicals_formed": "NC(C(=O)OCS)C1[CH]C1 + [H] (hydrogen atom)", "bond_dissociation_enthalpy_kcal_per_mol": 108.9}
{"bond": "C-H", "radicals_formed": "NC([C]1CC1)C(=O)OCS + [H] (hydrogen atom)", "bond_dissociation_enthalpy_kcal_per_mol": 108.1}
{"bond": "N-H", "radicals_formed": "[NH]C(C(=O)OCS)C1CC1 + [H] (hydrogen atom)", "bond_dissociation_enthalpy_kcal_per_mol": 101.5}
{"bond": "C-O", "radicals_formed": "NC([C]=O)C1CC1 + [O]CS", "bond_dissociation_enthalpy_kcal_per_mol": 99.3}
{"bond": "C-H", "radicals_formed": "NC(C(=O)O[CH]S)C1CC1 + [H] (hydrogen atom)", "bond_dissociation_enthalpy_kcal_per_mol": 97.3}
{"bond": "S-H", "radicals_formed": "NC(C(=O)OC[S])C1CC1 + [H] (hydrogen atom)", "bond_dissociation_enthalpy_kcal_per_mol": 87.9}
{"bond": "C-C", "radicals_formed": "N[CH]C1CC1 + O=[C]OCS", "bond_dissociation_enthalpy_kcal_per_mol": 86.4}
{"bond": "C-C", "radicals_formed": "N[CH]C(=O)OCS + [CH]1CC1", "bond_dissociation_enthalpy_kcal_per_mol": 79.2}
{"bond": "C-H", "radicals_formed": "N[C](C(=O)OCS)C1CC1 + [H] (hydrogen atom)", "bond_dissociation_enthalpy_kcal_per_mol": 78.5}
{"bond": "C-N", "radicals_formed": "[NH2] (amino radical) + O=C([CH]C1CC1)OCS", "bond_dissociation_enthalpy_kcal_per_mol": 76.5}
{"bond": "C-S", "radicals_formed": "[CH2]OC(=O)C(N)C1CC1 + [SH] (sulfanyl radical)", "bond_dissociation_enthalpy_kcal_per_mol": 74.8}

## C#CCCC(C#N)c1ccc(N)cc1

{"bond": "C-H", "radicals_formed": "[C]#CCCC(C#N)c1ccc(N)cc1 + [H] (hydrogen atom)", "bond_dissociation_enthalpy_kcal_per_mol": 133.3}
{"bond": "C-C", "radicals_formed": "[C]#C + [CH2]CC(C#N)c1ccc(N)cc1", "bond_dissociation_enthalpy_kcal_per_mol": 126.1}
{"bond": "C-H", "radicals_formed": "C#CCCC(C#N)c1c[c]c(N)cc1 + [H] (hydrogen atom)", "bond_dissociation_enthalpy_kcal_per_mol": 113.4}
{"bond": "C-H", "radicals_formed": "C#CCCC(C#N)c1[c]cc(N)cc1 + [H] (hydrogen atom)", "bond_dissociation_enthalpy_kcal_per_mol": 113.0}
{"bond": "C-C", "radicals_formed": "C#CCC[CH]c1ccc(N)cc1 + [C]#N", "bond_dissociation_enthalpy_kcal_per_mol": 108.1}
{"bond": "C-N", "radicals_formed": "C#CCCC(C#N)c1cc[c]cc1 + [NH2] (amino radical)", "bond_dissociation_enthalpy_kcal_per_mol": 104.7}
{"bond": "C-H", "radicals_formed": "C#CC[CH]C(C#N)c1ccc(N)cc1 + [H] (hydrogen atom)", "bond_dissociation_enthalpy_kcal_per_mol": 101.3}
{"bond": "C-C", "radicals_formed": "C#CCC[CH]C#N + Nc1cc[c]cc1", "bond_dissociation_enthalpy_kcal_per_mol": 96.6}
{"bond": "N-H", "radicals_formed": "C#CCCC(C#N)c1ccc([NH])cc1 + [H] (hydrogen atom)", "bond_dissociation_enthalpy_kcal_per_mol": 91.6}
{"bond": "C-H", "radicals_formed": "C#C[CH]CC(C#N)c1ccc(N)cc1 + [H] (hydrogen atom)", "bond_dissociation_enthalpy_kcal_per_mol": 90.3}
{"bond": "C-C", "radicals_formed": "C#C[CH2] + [CH2]C(C#N)c1ccc(N)cc1", "bond_dissociation_enthalpy_kcal_per_mol": 81.6}
{"bond": "C-H", "radicals_formed": "C#CCC[C](C#N)c1ccc(N)cc1 + [H] (hydrogen atom)", "bond_dissociation_enthalpy_kcal_per_mol": 80.8}
{"bond": "C-C", "radicals_formed": "C#CC[CH2] + N#C[CH]c1ccc(N)cc1", "bond_dissociation_enthalpy_kcal_per_mol": 71.3}